**Bond lengths and angles of COC(=O)[C@@H]1CC[C@@H]2CC[C@](CN)(NO)C[C@@H]2C1, computed (isolated molecules, atoms numbered as in the SMILES, hydrogens last)**

{"bond": "C1-O2", "length_angstrom": 1.431}
{"bond": "O2-C3", "length_angstrom": 1.344}
{"bond": "C3=O4", "length_angstrom": 1.206}
{"bond": "C3-C5", "length_angstrom": 1.514}
{"bond": "C5-C6", "length_angstrom": 1.526}
{"bond": "C6-C7", "length_angstrom": 1.526}
{"bond": "C7-C8", "length_angstrom": 1.529}
{"bond": "C8-C9", "length_angstrom": 1.529}
{"bond": "C9-C10", "length_angstrom": 1.526}
{"bond": "C10-C11", "length_angstrom": 1.530}
{"bond": "C11-C12", "length_angstrom": 1.528}
{"bond": "C12-N13", "length_angstrom": 1.459}
{"bond": "C11-N14", "length_angstrom": 1.475}
{"bond": "N14-O15", "length_angstrom": 1.443}
{"bond": "C11-C16", "length_angstrom": 1.533}
{"bond": "C16-C17", "length_angstrom": 1.531}
{"bond": "C17-C18", "length_angstrom": 1.531}
{"bond": "C18-C5", "length_angstrom": 1.535}
{"bond": "C17-C8", "length_angstrom": 1.535}

{"angle": "C1-O2-C3", "value_degrees": 114.5}
{"angle": "O2-C3-O4", "value_degrees": 122.8}
{"angle": "O2-C3-C5", "value_degrees": 111.5}
{"angle": "O4-C3-C5", "value_degrees": 125.7}
{"angle": "C3-C5-C6", "value_degrees": 111.3}
{"angle": "C3-C5-C18", "value_degrees": 113.3}
{"angle": "C6-C5-C18", "value_degrees": 110.8}
{"angle": "C5-C6-C7", "value_degrees": 112.0}
{"angle": "C6-C7-C8", "value_degrees": 111.8}
{"angle": "C7-C8-C9", "value_degrees": 112.5}
{"angle": "C7-C8-C17", "value_degrees": 111.4}
{"angle": "C9-C8-C17", "value_degrees": 110.4}
{"angle": "C8-C9-C10", "value_degrees": 112.9}
{"angle": "C9-C10-C11", "value_degrees": 112.1}